**Electron affinities of radicals, computed (isolated molecules, 298.15 K, ±1.9 kJ/mol)**

radical,anion,electron affinity (kJ/mol)
CC1CC[N]CN1C,CC1CC[N-]CN1C,100.0
CC#CC([O])C=CC,CC#CC([O-])C=CC,213.6
[C]#CCC=N,[C-]#CCC=N,317.0
[C]#Cc1ccc(C)nn1,[C-]#Cc1ccc(C)nn1,343.6